Computed reaction enthalpies from bond strengths (isolated molecules, 298.15 K, bond dissociation enthalpies in kcal/mol, machine-learned potential, ±0.5 kcal/mol):

C#CCN=C=O + hydrogen peroxide (OO) -> hydroxyacetylene (C#CO) + O=C=NCO; broken C-C in C#CCN=C=O 114.3, O-O in hydrogen peroxide (OO) 50.1; formed C-O in hydroxyacetylene (C#CO) 122.4, C-O in O=C=NCO 89.6; ΔH 164.4 - 212.0 = -47.6 kcal/mol

CC(=O)OCN=C=O + ammonia (N) -> methylamine (CN) + O=C=NCOC=O; broken C-C in CC(=O)OCN=C=O 95.9, N-H in ammonia (N) 107.2; formed C-N in methylamine (CN) 84.2, C-H in O=C=NCOC=O 100.0; ΔH 203.1 - 184.2 = 18.9 kcal/mol

CC(C)(C)CN=C=O + hydrogen fluoride (F) -> O=C=NCF + isobutane (CC(C)C); broken C-C in CC(C)(C)CN=C=O 82.2, F-H in hydrogen fluoride (F) 136.3; formed C-F in O=C=NCF 107.6, C-H in isobutane (CC(C)C) 96.8; ΔH 218.5 - 204.4 = 14.1 kcal/mol

CC(C)CN=C=O + chlorine (ClCl) -> CC(C)Cl + O=C=NCCl; broken C-C in CC(C)CN=C=O 82.8, Cl-Cl in chlorine (ClCl) 57.8; formed C-Cl in CC(C)Cl 85.3, C-Cl in O=C=NCCl 76.3; ΔH 140.6 - 161.6 = -21.0 kcal/mol